Conformers of CS(=O)(=O)[C@H](C=O)C[C@H]1CO1 (computed, gas phase, atoms numbered as in the SMILES, hydrogens last, ±0.004 eV):

conformer: shape, relative energy (eV)
- 1: C1-S2-C5-C6 -66°; S2-C5-C6-O7 93°; S2-C5-C8-C9 -173°; C5-C8-C9-C10 -136°, 0.000
- 2: C1-S2-C5-C6 -70°; S2-C5-C6-O7 90°; S2-C5-C8-C9 -85°; C5-C8-C9-C10 -136°, 0.031
- 3: C1-S2-C5-C6 66°; S2-C5-C6-O7 -84°; S2-C5-C8-C9 -154°; C5-C8-C9-C10 -121°, 0.039
- 4: C1-S2-C5-C6 68°; S2-C5-C6-O7 -115°; S2-C5-C8-C9 -164°; C5-C8-C9-C10 91°, 0.045
- 5: C1-S2-C5-C6 60°; S2-C5-C6-O7 -118°; S2-C5-C8-C9 -82°; C5-C8-C9-C10 -137°, 0.046